## Bond dissociation enthalpy by substituent, computed (isolated molecules, 298.15 K, machine-learned potential, ±1.8 kJ/mol)

{"substituent": "ethyl", "molecule": "CCCC(N)CSC", "product": "CCCC([NH])CSC + [H]", "bond_dissociation_enthalpy_kj_per_mol": 419}
{"substituent": "methylsulfonyl", "molecule": "CSCC(N)CS(C)(=O)=O", "product": "CSCC([NH])CS(C)(=O)=O + [H]", "bond_dissociation_enthalpy_kj_per_mol": 419}
{"substituent": "dimethylamino", "molecule": "CSCC(N)CN(C)C", "product": "CSCC([NH])CN(C)C + [H]", "bond_dissociation_enthalpy_kj_per_mol": 420}
{"substituent": "tert-butyl", "molecule": "CSCC(N)CC(C)(C)C", "product": "CSCC([NH])CC(C)(C)C + [H]", "bond_dissociation_enthalpy_kj_per_mol": 421}
{"substituent": "vinyl", "molecule": "C=CCC(N)CSC", "product": "C=CCC([NH])CSC + [H]", "bond_dissociation_enthalpy_kj_per_mol": 422}
{"substituent": "ethynyl", "molecule": "C#CCC(N)CSC", "product": "C#CCC([NH])CSC + [H]", "bond_dissociation_enthalpy_kj_per_mol": 422}
{"substituent": "methylthio", "molecule": "CSCC(N)CSC", "product": "CSCC([NH])CSC + [H]", "bond_dissociation_enthalpy_kj_per_mol": 422}
{"substituent": "carbamoyl", "molecule": "CSCC(N)CC(N)=O", "product": "CSCC([NH])CC(N)=O + [H]", "bond_dissociation_enthalpy_kj_per_mol": 423}
{"substituent": "acetamido", "molecule": "CSCC(N)CNC(C)=O", "product": "CSCC([NH])CNC(C)=O + [H]", "bond_dissociation_enthalpy_kj_per_mol": 424}
{"substituent": "bromo", "molecule": "CSCC(N)CBr", "product": "CSCC([NH])CBr + [H]", "bond_dissociation_enthalpy_kj_per_mol": 424}
{"substituent": "trifluoromethyl", "molecule": "CSCC(N)CC(F)(F)F", "product": "CSCC([NH])CC(F)(F)F + [H]", "bond_dissociation_enthalpy_kj_per_mol": 425}
{"substituent": "phenyl", "molecule": "CSCC(N)Cc1ccccc1", "product": "CSCC([NH])Cc1ccccc1 + [H]", "bond_dissociation_enthalpy_kj_per_mol": 425}
{"substituent": "isopropyl", "molecule": "CSCC(N)CC(C)C", "product": "CSCC([NH])CC(C)C + [H]", "bond_dissociation_enthalpy_kj_per_mol": 426}
{"substituent": "methoxy", "molecule": "COCC(N)CSC", "product": "COCC([NH])CSC + [H]", "bond_dissociation_enthalpy_kj_per_mol": 426}
{"substituent": "acetyl", "molecule": "CSCC(N)CC(C)=O", "product": "CSCC([NH])CC(C)=O + [H]", "bond_dissociation_enthalpy_kj_per_mol": 426}
{"substituent": "formyl", "molecule": "CSCC(N)CC=O", "product": "CSCC([NH])CC=O + [H]", "bond_dissociation_enthalpy_kj_per_mol": 427}
{"substituent": "fluoro", "molecule": "CSCC(N)CF", "product": "CSCC([NH])CF + [H]", "bond_dissociation_enthalpy_kj_per_mol": 428}
{"substituent": "chloro", "molecule": "CSCC(N)CCl", "product": "CSCC([NH])CCl + [H]", "bond_dissociation_enthalpy_kj_per_mol": 428}
{"substituent": "methoxycarbonyl", "molecule": "COC(=O)CC(N)CSC", "product": "COC(=O)CC([NH])CSC + [H]", "bond_dissociation_enthalpy_kj_per_mol": 428}
{"substituent": "acetoxy", "molecule": "CSCC(N)COC(C)=O", "product": "CSCC([NH])COC(C)=O + [H]", "bond_dissociation_enthalpy_kj_per_mol": 430}